Computed torsional profiles (isolated molecules, the rest relaxed at each angle, atoms numbered as in the SMILES, hydrogens last, machine-learned potential, ±0.004 eV)

**CC(C)(C)/C=C/[N+](=O)[O-]**

C1-C2-C5-C6 angle (degrees)	relative energy (eV)
-165	0.085
-150	0.046
-135	0.012
-120	0.000
-105	0.016
-90	0.051
-75	0.087
-60	0.102
-45	0.086
-30	0.049
-15	0.014
0	0.000
15	0.014
30	0.049
45	0.086
60	0.102
75	0.087
90	0.051
105	0.016
120	0.000
135	0.012
150	0.046
165	0.085
180	0.102

**O=C[C@@H]1COCO1**

O1-C2-C3-C4 angle (degrees)	relative energy (eV)
-165	0.159
-150	0.102
-135	0.055
-120	0.022
-105	0.004
-90	0.000
-75	0.006
-60	0.012
-45	0.012
-30	0.014
-15	0.026
0	0.043
15	0.062
30	0.086
45	0.105
60	0.108
75	0.099
90	0.084
105	0.073
120	0.080
135	0.111
150	0.157
165	0.200
180	0.205

**Fc1ccc(-c2ccno2)cc1**

C4-C5-C6-C7 angle (degrees)	relative energy (eV)
-165	0.003
-150	0.017
-135	0.048
-120	0.093
-105	0.138
-90	0.157
-75	0.138
-60	0.094
-45	0.049
-30	0.018
-15	0.003
0	0.000
15	0.003
30	0.018
45	0.049
60	0.094
75	0.138
90	0.157
105	0.138
120	0.093
135	0.048
150	0.017
165	0.003
180	0.000

**CC[C@@H](C)CCl**

C1-C2-C3-C4 angle (degrees)	relative energy (eV)
-165	0.030
-150	0.113
-135	0.216
-120	0.273
-105	0.245
-90	0.182
-75	0.136
-60	0.121
-45	0.124
-30	0.142
-15	0.181
0	0.207
15	0.174
30	0.107
45	0.048
60	0.023
75	0.031
90	0.066
105	0.114
120	0.133
135	0.104
150	0.055
165	0.016
180	0.000

**FCCc1ccc(F)cc1**

F1-C2-C3-C4 angle (degrees)	relative energy (eV)
-165	0.021
-150	0.074
-135	0.130
-120	0.155
-105	0.128
-90	0.069
-75	0.021
-60	0.014
-45	0.059
-30	0.140
-15	0.219
0	0.252
15	0.219
30	0.140
45	0.059
60	0.014
75	0.021
90	0.069
105	0.128
120	0.155
135	0.130
150	0.074
165	0.021
180	0.000